Isomers (computed, isolated molecules, 298.15 K)

C14H15NO (±1.1 kJ/mol)

| isomer | enthalpy above the lowest of these (kJ/mol) |
| --- | --- |
| C=CO[C@@H](C#CC)/C=C/c1ccc(N)cc1 | 0.0 |
| C=CO[C@@H](C#CC)/C=C\c1ccc(N)cc1 | 4.8 |

C10H11FN2O2 (±1 kJ/mol)

| isomer | enthalpy above the lowest of these (kJ/mol) |
| --- | --- |
| C/N=C(\CF)Cc1ccc([N+](=O)[O-])cc1 | 0.6 |
| C/N=C(/CF)Cc1ccc([N+](=O)[O-])cc1 | 0.0 |

C7H14N2O2 (±2 kJ/mol)

| isomer | enthalpy above the lowest of these (kJ/mol) |
| --- | --- |
| CC(C)CC(=N)OCC(N)=O | 36.0 |
| CCC(=O)N(C)CNC(C)=O | 0.0 |

C5H11NO3Si (±0.8 kJ/mol)

| isomer | enthalpy above the lowest of these (kJ/mol) |
| --- | --- |
| COCCC(=O)O/N=C/[SiH3] | 0.2 |
| COCCC(=O)O/N=C\[SiH3] | 0.0 |

C11H20N4O2Si (±3 kJ/mol)

| isomer | enthalpy above the lowest of these (kJ/mol) |
| --- | --- |
| CN(C[Si](C)(C)[C@@]1(CO)CCO1)c1cnncn1 | 139.3 |
| CCc1c(C(=O)OC)ncnc1[Si](C)(C)CNN | 0.0 |

C9H13NO3 (±1 kJ/mol)

| isomer | enthalpy above the lowest of these (kJ/mol) |
| --- | --- |
| CC(=O)C/C=C/[C@@H](C=O)NC(C)=O | 6.2 |
| CC(=O)C/C=C\[C@@H](C=O)NC(C)=O | 0.0 |

C8H13F (±0.8 kJ/mol)

| isomer | enthalpy above the lowest of these (kJ/mol) |
| --- | --- |
| F[C@@H]1C[C@H]2CCC[C@@H]1C2 | 0.0 |
| F[C@@H]1C[C@@H]2CCC[C@H]1C2 | 6.0 |

C16H15N3OS (±1.3 kJ/mol)

| isomer | enthalpy above the lowest of these (kJ/mol) |
| --- | --- |
| O=C(N[C@@H]1CC[C@@H]2Sc3ccncc3[C@H]21)c1ccccn1 | 44.1 |
| O=C(N[C@@H]1CC[C@@H]2Sc3ccncc3[C@@H]21)c1ccccn1 | 1.2 |
| O=C(N[C@@H]1CC[C@H]2Sc3ccncc3[C@H]12)c1ccccn1 | 42.9 |
| O=C(N[C@@H]1CC[C@H]2Sc3ccncc3[C@@H]12)c1ccccn1 | 0.0 |